Bond strengths of CC(=O)CC(=O)NCBr (calculated, gas phase, 298.15 K, ±0.02 eV)

bond,radicals formed,bond dissociation enthalpy (eV)
N-H,CC(=O)CC(=O)[N]CBr + hydrogen atom ([H]),4.854
C-N,CC(=O)C[C]=O + [NH]CBr,4.300
C-N,CC(=O)CC([NH])=O + [CH2]Br,4.261
C-H,[CH2]C(=O)CC(=O)NCBr + hydrogen atom ([H]),4.170
C-H,CC(=O)CC(=O)N[CH]Br + hydrogen atom ([H]),4.161
C-H,CC(=O)[CH]C(=O)NCBr + hydrogen atom ([H]),3.953
C-C,methyl radical ([CH3]) + O=[C]CC(=O)NCBr,3.772
C-C,[CH2]C(C)=O + O=[C]NCBr,3.676
C-C,acetyl radical (C[C]=O) + [CH2]C(=O)NCBr,3.509
C-Br,[CH2]NC(=O)CC(C)=O + bromine atom ([Br]),2.783